Calculated proton affinities (isolated molecules, 298.15 K, ±2 kJ/mol):

OC1CCN(Cl)CC1:

ion formed: atom | proton affinity (kJ/mol)
OC1CC[NH+](Cl)CC1: N | 901

NCC(Cl)CS:

[NH3+]CC(Cl)CS: N | 899

CC(C)(C)c1ccc(CO)nc1:

CC(C)(C)c1ccc(CO)[nH+]c1: N | 974

CN(C)CC(=N)OCBr:

C[NH+](C)CC(=N)OCBr: N | 942
CN(C)CC(=[NH2+])OCBr: N | 940

CP(C)C(O)CC(=O)Cc1ccncc1:

CP(C)C(O)CC(=O)Cc1cc[nH+]cc1: N | 962
C[PH+](C)C(O)CC(=O)Cc1ccncc1: P | 959
CP(C)C(O)CC(=[OH+])Cc1ccncc1: O | 869

C=CC(CO)CO:

C=CC(CO)C[OH2+]: O | 857